Electron affinities of radicals (calculated, gas phase, 298.15 K, from a machine-learned potential, ±0.02 eV):

radical,anion,electron affinity (eV)
[O]Cc1cc(=O)cco1,O=c1ccoc(C[O-])c1,2.671